Conformers (calculated, isolated molecules, atoms numbered as in the SMILES, hydrogens last, machine-learned potential, ±0.1 kcal/mol)

**CC(C)c1ccc(N)s1**

conformer	shape	relative energy (kcal/mol)
1	C1-C2-C4-C5 -120°; C6-C7-N8-H19 -13°	0.00
2	C1-C2-C4-C5 59°; C6-C7-N8-H19 -136°	0.92

**CCc1ccc(-c2ccc([N+](=O)[O-])cc2)s1**

conformer	shape	relative energy (kcal/mol)
1	C1-C2-C3-C4 -109°; C5-C6-C7-C8 -21°; C9-C10-N11-O12 0°	0.00
2	C1-C2-C3-C4 5°; C5-C6-C7-C8 -156°; C9-C10-N11-O12 180°	0.24
3	C1-C2-C3-C4 55°; C5-C6-C7-C8 156°; C9-C10-N11-O12 180°	0.62

**CCc1ccc(CN)s1**

conformer	shape	relative energy (kcal/mol)
1	C1-C2-C3-C4 -109°; C5-C6-C7-N8 -107°; C6-C7-N8-H19 52°	0.00
2	C1-C2-C3-C4 -107°; C5-C6-C7-N8 110°; C6-C7-N8-H19 -52°	0.02
3	C1-C2-C3-C4 115°; C5-C6-C7-N8 -137°; C6-C7-N8-H19 63°	0.19
4	C1-C2-C3-C4 -116°; C5-C6-C7-N8 -25°; C6-C7-N8-H19 176°	0.84
5	C1-C2-C3-C4 -6°; C5-C6-C7-N8 -22°; C6-C7-N8-H19 176°	1.14

**CCc1ccc(O)s1**

conformer	shape	relative energy (kcal/mol)
1	C1-C2-C3-C4 -116°; C5-C6-O7-H16 0°	0.00
2	C1-C2-C3-C4 -115°; C5-C6-O7-H16 -175°	0.31

**CN(C)c1ccc(-c2cccs2)s1**

conformer	shape	relative energy (kcal/mol)
1	C1-N2-C4-C5 -149°; C6-C7-C8-C9 -157°	0.00
2	C1-N2-C4-C5 13°; C6-C7-C8-C9 31°	0.62

**CN(C)c1ccc([C@H]2CO2)s1**

conformer	shape	relative energy (kcal/mol)
1	C1-N2-C4-C5 -147°; C6-C7-C8-C9 -60°	0.00
2	C1-N2-C4-C5 -152°; C6-C7-C8-C9 25°	0.33